## Enthalpies of isomers, calculated (isolated molecules, 298.15 K, from a machine-learned potential, ±0.3 kcal/mol)

### C10H15ClFN3O3

isomer	ΔH relative to the lowest isomer listed (kcal/mol)
COC(=O)[C@H]1[C@@H]2[C@H](Cl)CN[C@]2(F)[C@@H](C)N1C(N)=O	0.0
COC(=O)[C@H]1[C@H]2[C@H](Cl)CN[C@@]2(F)[C@H](C)N1C(N)=O	1.5
COC(=O)[C@H]1[C@H]2[C@@H](Cl)CN[C@@]2(F)[C@@H](C)N1C(N)=O	3.1
COC(=O)[C@H]1[C@H]2[C@@H](Cl)CN[C@]2(F)[C@H](C)N1C(N)=O	13.7

### C8H16N2O4S

isomer	ΔH relative to the lowest isomer listed (kcal/mol)
NS(=O)(=O)[C@]1(/C=N/O)CCCCCCO1	0.0
NS(=O)(=O)[C@]1(/C=N\O)CCCCCCO1	2.8

### C7H8BClO2

isomer	ΔH relative to the lowest isomer listed (kcal/mol)
OB(O)Cc1cccc(Cl)c1	0.0
OB(O)c1cccc(CCl)c1	1.1
OB(O)c1ccc(CCl)cc1	1.1